# Bond dissociation enthalpy by substituent (computed, isolated molecules, 298.15 K, machine-learned potential, ±2 kJ/mol)

| substituent | molecule | product | bond dissociation enthalpy (kJ/mol) |
| --- | --- | --- | --- |
| dimethylamino | CN(C)NC(C(=O)O)C(F)F | CN(C)[N]C(C(=O)O)C(F)F + [H] | 341 |
| fluoro | O=C(O)C(NF)C(F)F | O=C(O)C([N]F)C(F)F + [H] | 376 |
| dimethylphosphino | CP(C)NC(C(=O)O)C(F)F | CP(C)[N]C(C(=O)O)C(F)F + [H] | 376 |
| bromo | O=C(O)C(NBr)C(F)F | O=C(O)C([N]Br)C(F)F + [H] | 386 |
| cyclopropyl | O=C(O)C(NC1CC1)C(F)F | O=C(O)C([N]C1CC1)C(F)F + [H] | 392 |
| isopropyl | CC(C)NC(C(=O)O)C(F)F | CC(C)[N]C(C(=O)O)C(F)F + [H] | 413 |
| H | NC(C(=O)O)C(F)F | [NH]C(C(=O)O)C(F)F + [H] | 434 |
| trimethylsilyl | C[Si](C)(C)NC(C(=O)O)C(F)F | C[Si](C)(C)[N]C(C(=O)O)C(F)F + [H] | 441 |
| dihydroxyboryl | O=C(O)C(NB(O)O)C(F)F | O=C(O)C([N]B(O)O)C(F)F + [H] | 474 |